Calculated heats of reaction (isolated molecules, 298.15 K, machine-learned potential, ±3 kJ/mol):

reaction: type | ΔH (kJ/mol) | ΔG (kJ/mol)
- CC(=O)Nc1cocc1N + O[N+](=O)[O-] = CC(=O)Nc1c(N)coc1[N+](=O)[O-] + O: nitration of the aromatic ring with nitric acid | -126.5 | -115.7
- CC(C)CC(O)CC1CC1 + [H][H] = CCCCC(O)CC(C)C: opening of the three-membered ring with hydrogen | -144.3 | -113.4
- CS(=O)C(=S)CC#N + ClCl = CS(=O)C(=S)C(Cl)C#N + Cl: chlorination of a saturated carbon | -87.5 | -84.8
- CC(COC(F)(F)F)OC(=O)Cc1ccccc1 + C = CC + O=C(Cc1ccccc1)OCCOC(F)(F)F: exchange of groups with methane | 28.3 | 23.0
- COC(C)(O)[SiH3] + C = CC + COC(O)[SiH3]: exchange of groups with methane | 29.2 | 23.3
- C=Cc1ccc2cc(C=O)oc2c1 + CN = C=Cc1ccc2cc(C=NC)oc2c1 + O: imine formation with methylamine | -25.7 | -21.0
- C=CCNC(=O)c1cccc(C)c1 + Cl = Cc1cccc(C(=O)NCC(C)Cl)c1: addition of hydrogen chloride to the C=C bond | -82.9 | -35.8
- CCCNC(=O)C(N)C#N + O = CCCNC(=O)C(N)C(N)=O: addition of water to the C≡N bond | -116.8 | -64.5
- NC(=O)c1ncn[nH]1 + O[N+](=O)[O-] = NC(=O)c1nc([N+](=O)[O-])n[nH]1 + O: nitration of the aromatic ring with nitric acid | -87.3 | -82.1
- FCCCc1ccccc1 + O[N+](=O)[O-] = O=[N+]([O-])c1ccccc1CCCF + O: nitration of the aromatic ring with nitric acid | -119.0 | -112.1
- CCCC=COS(C)(=O)=O + O = CCCC=CO + CS(=O)(=O)O: hydrolysis of the sulfonate or sulfate | 5.5 | -1.8
- O=C(O)CC=CC1CC1 + CO = COC(=O)CC=CC1CC1 + O: esterification with methanol | -23.1 | -17.5